# Calculated bond dissociation enthalpies of C1CC2SCC2CO1 (gas phase, 298.15 K, machine-learned potential, ±0.02 eV)

| bond | radicals formed | bond dissociation enthalpy (eV) |
| --- | --- | --- |
| C-H | [CH]1CC2SCC2CO1 + [H] | 4.146 |
| C-H | [CH]1COCC2CSC12 + [H] | 4.194 |
| C-H | C1C[C]2SCC2CO1 + [H] | 4.006 |
| C-H | [CH]1SC2CCOCC12 + [H] | 4.116 |
| C-H | C1CC2SC[C]2CO1 + [H] | 4.302 |
| C-H | [CH]1OCCC2SCC12 + [H] | 4.069 |